# Geometry (calculated, gas phase, Å, at the energy minimum)

## C=C[C@H](S)S/C=C/c1ccc(C)cc1, C12H14S2

28
C=C[C@H](S)S/C=C/c1ccc(C)cc1
H -2.3906 1.9352 1.1293
C 0.7662 1.3282 0.0897
S -1.9421 -5.0212 -2.2167
C 0.7196 3.2098 1.6199
H 0.5216 -3.7496 -3.1093
H 2.4863 -3.8463 -1.6464
H 2.4882 2.4533 0.6707
H 0.2659 -1.1352 -1.0973
H 2.3278 4.6158 1.8598
H 1.7476 3.9187 3.3673
S -1.7654 -2.0948 -2.0197
C -1.3540 0.0936 -0.4787
C -0.9762 -3.6575 -1.5109
C 1.4356 4.2840 2.3878
C 1.4882 -3.7981 -1.2369
C -0.6171 1.1548 0.2109
H -1.2278 3.7235 2.3543
C 0.4188 -3.7511 -2.0304
H 1.3872 -3.7947 -0.1596
H -0.9878 -3.7182 -0.4245
H 1.3354 0.6863 -0.5689
C 1.4185 2.3343 0.7862
C -1.3175 2.0410 1.0331
C -0.8047 -0.9650 -1.0919
C -0.6600 3.0493 1.7262
H 0.7913 5.1469 2.5468
H -3.1200 -4.6276 -1.7159
H -2.4349 0.1843 -0.4747

Rotational constants (GHz): 1.547, 0.183, 0.169

## C=C[C@H](S)S/C=C\c1ccc(F)cc1, C11H11FS2

25
C=C[C@H](S)S/C=C\c1ccc(F)cc1
H 1.0930 -3.1274 -4.2157
H 2.1242 -1.0262 -3.4881
C 0.2531 0.0231 -3.0322
C -1.2325 0.7661 3.9375
C -0.3444 1.8257 3.8819
H -0.8132 -0.1833 -3.0983
H -0.1182 -1.8099 -1.1609
H -0.5861 -2.4154 -3.9080
C 1.0475 -1.1479 -3.5015
H -0.7974 -2.0110 1.0674
C -1.2110 -0.1652 2.9105
H 1.2985 1.1308 1.0377
S 0.6730 1.4496 -4.0705
C 0.5648 1.0335 1.8242
H -1.9157 0.6802 4.7691
C -0.0151 -0.9468 -0.5143
S 0.6537 0.4607 -1.3077
H 1.2512 2.8029 2.8552
H -1.8962 -1.0017 2.9385
C 0.4889 -2.2922 -3.8935
F -0.3520 2.7304 4.8742
C 0.5599 1.9737 2.8477
H -0.0166 2.3482 -3.3562
C -0.3811 -1.0543 0.7738
C -0.3286 -0.0434 1.8293

Rotational constants (GHz): 1.329, 0.208, 0.186

## C=C[C@H](S)S/C=C\c1ccc(OC)cc1, C12H14OS2

29
C=C[C@H](S)S/C=C\c1ccc(OC)cc1
H 0.5509 -6.4086 -0.7236
C -0.1331 -3.4990 0.5267
C -0.7219 -1.6845 1.9892
H 0.2299 -2.9408 -1.5246
C -0.0187 4.5081 -0.8318
H 0.3532 5.3628 1.0591
C -0.4536 1.7489 0.5619
H -0.6494 4.4948 -1.7134
H -0.5798 -3.7409 2.6025
C 0.4305 -5.3376 -0.8458
H -1.0893 6.0468 0.1256
C -0.0238 -2.6035 -0.5318
H -0.7551 2.7232 0.9258
H 1.3086 3.5873 -3.1687
S 2.2341 3.7599 -2.2162
C -0.4883 -3.0303 1.7938
H -0.9994 -1.3329 2.9746
C -0.2670 5.3481 0.1724
H 1.7166 3.6446 0.0662
O 0.0702 -4.8385 0.4272
H -1.4287 0.8427 2.1308
C 1.0981 3.5234 -0.8232
C -0.2601 -1.2468 -0.3174
H -0.3501 -5.1414 -1.5828
C -0.6001 -0.7553 0.9428
H -0.2039 -0.5818 -1.1666
H 1.3702 -4.9012 -1.1884
C -0.8512 0.6539 1.2327
S 0.5112 1.7988 -0.8969

Rotational constants (GHz): 1.115, 0.179, 0.158

## C=C[C@H](SC)S/C=C\C1CCC1, C10H16S2

28
C=C[C@H](SC)S/C=C\C1CCC1
H 4.3101 0.5998 -2.9450
H 3.6013 0.9351 -0.1009
S -2.8329 0.4527 2.3386
H -1.8842 -1.7333 2.3969
C -0.4281 0.5510 -0.0623
H -2.2768 -2.4539 0.0676
H -1.3468 1.1199 0.0100
H -4.1565 -1.4264 -1.0559
C 2.2316 -0.2480 -2.6254
H 2.0165 -1.2528 -2.9819
H 0.2649 1.6204 -1.6969
C 1.7818 0.1176 -1.1882
H -2.2283 1.5587 4.3216
C -1.7968 0.7185 3.7833
C -2.6885 -1.5227 0.4377
C 3.0930 0.9395 -1.0626
H -0.7795 0.9568 3.4835
C 3.6785 0.0981 -2.2161
H -1.8007 -0.1580 4.4285
C 0.4832 0.8118 -1.0057
C -3.7171 -0.9553 -0.1892
C -1.9663 -0.9654 1.6247
H 2.9240 1.9705 -1.3745
S -0.2152 -0.6490 1.1967
H 1.8395 -0.7643 -0.5476
H 4.2000 -0.7793 -1.8368
H -4.1472 -0.0194 0.1398
H 1.8404 0.4773 -3.3398

Rotational constants (GHz): 1.451, 0.316, 0.285

## C=C[C@H](SC)S/C=C/N, C6H11NS2

20
C=C[C@H](SC)S/C=C/N
C 2.2614 0.9363 0.1527
C -1.1145 -0.1493 -0.2450
H -0.8450 -1.1015 0.2143
H 2.0610 1.6310 -0.6522
H 3.8270 0.0044 1.0577
C 0.2291 -0.9599 -2.1708
H -2.9502 -1.3622 1.7216
H 0.5887 -0.8583 -3.1844
H 0.5913 -1.7992 -1.5924
C -3.2472 -0.3409 1.4921
H -2.7347 0.3557 2.1497
H 1.4356 -0.1375 1.7759
H -4.3222 -0.2448 1.6249
C -0.6260 -0.0811 -1.6492
S -0.3555 1.1958 0.7535
H 4.2642 1.0768 -0.1552
C 1.2606 0.5622 0.9661
N 3.5565 0.4622 0.2042
S -2.9085 0.0429 -0.2342
H -0.9716 0.7673 -2.2292

Rotational constants (GHz): 2.049, 0.651, 0.535